# Bond strengths of CN(c1cncnc1)C1CC(CO)c2ncnc(S(N)(=O)=O)c21 (computed, isolated molecules, 298.15 K, ±3 kJ/mol)

bond: radicals formed, bond dissociation enthalpy (kJ/mol)
- C-N: C[N]c1cncnc1 + NS(=O)(=O)c1ncnc2c1[CH]CC2CO, 248
- C-N: methyl radical ([CH3]) + NS(=O)(=O)c1ncnc2c1C([N]c1cncnc1)CC2CO, 304
- C-C: CN(c1cncnc1)C1C[CH]c2ncnc(S(N)(=O)=O)c21 + [CH2]O, 325
- C-S: CN(c1cncnc1)C1CC(CO)c2ncn[c]c21 + N[S](=O)=O, 330
- N-S: CN(c1cncnc1)C1CC(CO)c2ncnc([S](=O)=O)c21 + amino radical ([NH2]), 335
- C-H: CN([C]1CC(CO)c2ncnc(S(N)(=O)=O)c21)c1cncnc1 + hydrogen atom ([H]), 336
- C-H: CN(c1cncnc1)C1C[C](CO)c2ncnc(S(N)(=O)=O)c21 + hydrogen atom ([H]), 363
- C-H: [CH2]N(c1cncnc1)C1CC(CO)c2ncnc(S(N)(=O)=O)c21 + hydrogen atom ([H]), 387
- C-H: CN(c1cncnc1)C1CC([CH]O)c2ncnc(S(N)(=O)=O)c21 + hydrogen atom ([H]), 399
- C-N: C[N]C1CC(CO)c2ncnc(S(N)(=O)=O)c21 + [c]1cncnc1, 401
- C-O: [CH2]C1CC(N(C)c2cncnc2)c2c1ncnc2S(N)(=O)=O + hydroxyl radical ([OH]), 404
- C-H: CN(c1cncnc1)C1[CH]C(CO)c2ncnc(S(N)(=O)=O)c21 + hydrogen atom ([H]), 410
- C-H: CN(c1[c]ncnc1)C1CC(CO)c2ncnc(S(N)(=O)=O)c21 + hydrogen atom ([H]), 438
- O-H: CN(c1cncnc1)C1CC(C[O])c2ncnc(S(N)(=O)=O)c21 + hydrogen atom ([H]), 447
- N-H: CN(c1cncnc1)C1CC(CO)c2ncnc(S([NH])(=O)=O)c21 + hydrogen atom ([H]), 458
- C-H: CN(c1cn[c]nc1)C1CC(CO)c2ncnc(S(N)(=O)=O)c21 + hydrogen atom ([H]), 459
- C-H: CN(c1cncnc1)C1CC(CO)c2n[c]nc(S(N)(=O)=O)c21 + hydrogen atom ([H]), 461